Tautomers (computed, gas phase, 298.15 K, ±0.6 kcal/mol)

tautomer A,tautomer B,ΔH (A to B) (kcal/mol),ΔG (A to B) (kcal/mol)
C1=Cc2ccccc2NC1=Cc1ccccc1,c1ccc(Cc2ccc3ccccc3n2)cc1,-10.5,-10.3
C#Cc1cc2ccc(C(=C)O)cc2o1,C#Cc1cc2ccc(C(C)=O)cc2o1,-12.4,-12.8
C#Cc1cc2ccc(C(=N)O)cc2o1,C#Cc1cc2ccc(C(N)=O)cc2o1,-11.3,-11.5
C#Cc1cc2c(o1)CC(=O)C=C2,C#Cc1cc2ccc(O)cc2o1,-13.6,-13.0
C#Cc1cc2ccc(OC(=C)O)cc2o1,C#Cc1cc2ccc(OC(C)=O)cc2o1,-24.3,-24.8
C#Cc1ccc2cc(C(=C)O)oc2c1,C#Cc1ccc2cc(C(C)=O)oc2c1,-10.8,-11.3
C#Cc1ccc2cc(C(=N)O)oc2c1,C#Cc1ccc2cc(C(N)=O)oc2c1,-11.7,-12.3
C#Cc1ccc2c(c1)OC(=N)C2,C#Cc1ccc2cc(N)oc2c1,-1.2,-1.3